Enthalpies of homolysis (calculated, isolated molecules, 298.15 K, machine-learned potential, ±2 kJ/mol):

COC(=O)c1cocc1Br:

bond: radicals formed | enthalpy of homolysis (kJ/mol)
C-H: COC(=O)c1co[c]c1Br + hydrogen atom ([H]) | 510.6
C-H: COC(=O)c1[c]occ1Br + hydrogen atom ([H]) | 505.0
C-C: CO[C]=O + Brc1[c]coc1 | 477.2
C-O: methoxy radical (C[O]) + O=[C]c1cocc1Br | 417.7
C-H: [CH2]OC(=O)c1cocc1Br + hydrogen atom ([H]) | 415.6
C-O: methyl radical ([CH3]) + [O]C(=O)c1cocc1Br | 370.2
C-Br: COC(=O)c1[c]coc1 + bromine atom ([Br]) | 357.5

N#Cc1cc2cccc(N)c2[nH]1:

C-C: [C]#N + Nc1cccc2c[c][nH]c12 | 584.5
C-H: N#Cc1[c]c2cccc(N)c2[nH]1 + hydrogen atom ([H]) | 505.5
C-H: N#Cc1cc2[c]ccc(N)c2[nH]1 + hydrogen atom ([H]) | 478.6
C-H: N#Cc1cc2cc[c]c(N)c2[nH]1 + hydrogen atom ([H]) | 475.7
C-H: N#Cc1cc2c[c]cc(N)c2[nH]1 + hydrogen atom ([H]) | 473.3
C-N: N#Cc1cc2ccc[c]c2[nH]1 + amino radical ([NH2]) | 437.1
N-H: N#CC1=Cc2cccc(N)c2[N]1 + hydrogen atom ([H]) | 355.9
N-H: N#Cc1cc2cccc([NH])c2[nH]1 + hydrogen atom ([H]) | 355.8

CCc1cccc2cc(C)[nH]c12:

C-H: CCc1cccc2[c]c(C)[nH]c12 + hydrogen atom ([H]) | 500.9
C-H: CCc1cc[c]c2cc(C)[nH]c12 + hydrogen atom ([H]) | 473.3
C-H: CCc1[c]ccc2cc(C)[nH]c12 + hydrogen atom ([H]) | 472.2
C-H: CCc1c[c]cc2cc(C)[nH]c12 + hydrogen atom ([H]) | 472.1
C-C: CCc1cccc2c[c][nH]c12 + methyl radical ([CH3]) | 465.5
C-C: ethyl radical ([CH2]C) + Cc1cc2ccc[c]c2[nH]1 | 431.8
C-H: [CH2]Cc1cccc2cc(C)[nH]c12 + hydrogen atom ([H]) | 421.4
N-H: CCc1cccc2c1[N]C(C)=C2 + hydrogen atom ([H]) | 376.7
C-H: [CH2]c1cc2cccc(CC)c2[nH]1 + hydrogen atom ([H]) | 363.2
C-H: C[CH]c1cccc2cc(C)[nH]c12 + hydrogen atom ([H]) | 363.1
C-C: methyl radical ([CH3]) + [CH2]c1cccc2cc(C)[nH]c12 | 319.9

C=NC:

C-H: [CH]=NC + hydrogen atom ([H]) | 405.5
C-H: [CH2]N=C + hydrogen atom ([H]) | 370.1
C-N: C=[N] + methyl radical ([CH3]) | 304.0

NCN1CCC(C=O)C1:

N-H: [NH]CN1CCC(C=O)C1 + hydrogen atom ([H]) | 423.3
C-H: NCN1C[CH]C(C=O)C1 + hydrogen atom ([H]) | 412.4
C-H: N[CH]N1CCC(C=O)C1 + hydrogen atom ([H]) | 388.8
C-H: NCN1[CH]CC(C=O)C1 + hydrogen atom ([H]) | 383.1
C-H: NCN1CCC([C]=O)C1 + hydrogen atom ([H]) | 372.9
C-H: NCN1[CH]C(C=O)CC1 + hydrogen atom ([H]) | 372.6
C-H: NCN1CC[C](C=O)C1 + hydrogen atom ([H]) | 362.1
C-C: NCN1C[CH]CC1 + formyl radical ([CH]=O) | 339.1
C-N: amino radical ([NH2]) + [CH2]N1CCC(C=O)C1 | 338.7
C-N: [CH2]N + O=CC1CC[N]C1 | 309.2

CSc1cc2ccc(Cc3ccccc3)cc2o1:

C-H: CSc1[c]c2ccc(Cc3ccccc3)cc2o1 + hydrogen atom ([H]) | 503.5
C-H: CSc1cc2ccc(Cc3ccccc3)[c]c2o1 + hydrogen atom ([H]) | 482.9
C-H: CSc1cc2[c]cc(Cc3ccccc3)cc2o1 + hydrogen atom ([H]) | 473.9
C-H: CSc1cc2c[c]c(Cc3ccccc3)cc2o1 + hydrogen atom ([H]) | 472.9
C-H: CSc1cc2ccc(Cc3cc[c]cc3)cc2o1 + hydrogen atom ([H]) | 472.3
C-H: CSc1cc2ccc(Cc3[c]cccc3)cc2o1 + hydrogen atom ([H]) | 471.9
C-H: CSc1cc2ccc(Cc3c[c]ccc3)cc2o1 + hydrogen atom ([H]) | 470.7
C-H: [CH2]Sc1cc2ccc(Cc3ccccc3)cc2o1 + hydrogen atom ([H]) | 400.0
C-S: C[S] + [c]1cc2ccc(Cc3ccccc3)cc2o1 | 392.2
C-C: CSc1cc2cc[c]cc2o1 + benzyl radical ([CH2]c1ccccc1) | 380.4
C-C: [CH2]c1ccc2cc(SC)oc2c1 + phenyl radical ([c]1ccccc1) | 374.6
C-H: CSc1cc2ccc([CH]c3ccccc3)cc2o1 + hydrogen atom ([H]) | 343.5
C-S: methyl radical ([CH3]) + [S]c1cc2ccc(Cc3ccccc3)cc2o1 | 251.3